# Reaction energies (calculated, gas phase, 298.15 K, ±0.6 kcal/mol)

reaction: type, ΔH (kcal/mol), ΔG (kcal/mol)
- CC(=O)C=CC1CCC1 + BrBr -> CC(=O)C(Br)C(Br)C1CCC1: addition of bromine to the C=C bond, -25.7, -13.9
- CC(=O)C=CC1CCC1 + [H][H] -> CC(=O)CCC1CCC1: hydrogenation of the C=C bond, -26.7, -18.2
- CC(=O)C=CCC(C)=O + C=CC=C -> CC(=O)CC1CC=CCC1C(C)=O: Diels-Alder reaction with 1,3-butadiene, -39.2, -23.2
- CC(=O)C=CCC(C)=O + O -> CC(=O)C=CCC(C)(O)O: hydration of the carbonyl group, -6.9, 5.5
- CC(=O)C=CCCO -> C=CC=CC(C)=O + O: loss of water, 4.8, -6.9
- CC(=O)C=CCCO + C -> C=CC(C)=O + CCCO: exchange of groups with methane, 6.3, 3.4
- CC(=O)C=CCN + Cl -> CC(=O)CC(Cl)CN: addition of hydrogen chloride to the C=C bond, -15.6, -5.0
- CC(=O)C=CCN + CN -> CN=C(C)C=CCN + O: imine formation with methylamine, -0.5, 0.1